# Bond lengths and angles (calculated, isolated molecules, atoms numbered as in the SMILES, hydrogens last)

## CC(=O)C/C=C\[C@H]1C[C@H]1CO

bond	length (Å)
C1-C2	1.505
C2=O3	1.211
C2-C4	1.522
C4-C5	1.495
C5=C6	1.336
C6-C7	1.475
C7-C8	1.509
C8-C9	1.496
C9-C10	1.502
C10-O11	1.410
C9-C7	1.519

angle	value (degrees)
C1-C2-O3	121.7
C1-C2-C4	115.8
O3-C2-C4	122.5
C2-C4-C5	114.1
C4-C5-C6	125.0
C5-C6-C7	125.7
C6-C7-C8	119.2
C6-C7-C9	120.1
C8-C7-C9	59.2
C7-C8-C9	60.7
C8-C9-C10	120.8
C8-C9-C7	60.0
C10-C9-C7	119.9
C9-C10-O11	112.4

## CC(=O)C/C=C\[C@H]1C[C@@H]1CO

bond	length (Å)
C1-C2	1.503
C2=O3	1.215
C2-C4	1.516
C4-C5	1.512
C5=C6	1.338
C6-C7	1.470
C7-C8	1.509
C8-C9	1.496
C9-C10	1.502
C10-O11	1.413
C9-C7	1.515

angle	value (degrees)
C1-C2-O3	121.9
C1-C2-C4	116.9
O3-C2-C4	121.1
C2-C4-C5	108.7
C4-C5-C6	123.6
C5-C6-C7	125.5
C6-C7-C8	119.8
C6-C7-C9	118.6
C8-C7-C9	59.3
C7-C8-C9	60.5
C8-C9-C10	119.9
C8-C9-C7	60.2
C10-C9-C7	118.2
C9-C10-O11	112.9

## CC(=O)C/C=C/[C@H]1C[C@@H]1[SiH3]

bond	length (Å)
C1-C2	1.507
C2=O3	1.210
C2-C4	1.519
C4-C5	1.493
C5=C6	1.333
C6-C7	1.481
C7-C8	1.502
C8-C9	1.516
C9-Si10	1.846
C9-C7	1.511

angle	value (degrees)
C1-C2-O3	122.0
C1-C2-C4	116.0
O3-C2-C4	122.0
C2-C4-C5	113.2
C4-C5-C6	123.5
C5-C6-C7	125.5
C6-C7-C8	119.3
C6-C7-C9	121.2
C8-C7-C9	60.4
C7-C8-C9	60.1
C8-C9-Si10	119.5
C8-C9-C7	59.5
Si10-C9-C7	119.5